Computed forces (±0.014 nN), one bond to hydrogen stretched or pressed. Atoms in the order of the SMILES, hydrogens last

molecule,bond,relaxed length (pm),length (pm),"force on H, away from its neighbour (nN)",energy above the relaxed shape (zJ)
C[S@](=O)[C@](O)(C#N)Cc1ccc(F)cc1,C1–H17,108.8,130.5,-6.492,86
CN(C)CC(=C=O)c1ccc(C(F)(F)F)cc1,C4–H25,110.3,143.3,-6.210,142